Calculated enthalpies of homolysis (gas phase, 298.15 K, some bonds left out, from a machine-learned potential, ±2 kJ/mol)

CC#CCC(=O)OO[N+](=O)[O-]

bond,radicals formed,enthalpy of homolysis (kJ/mol)
C-C,[CH3] + [C]#CCC(=O)OO[N+](=O)[O-],532.4
C-C,[C]#CC + [CH2]C(=O)OO[N+](=O)[O-],494.7
O-O,CC#CCC([O])=O + [O][N+](=O)[O-],123.5
C-H,[CH2]C#CCC(=O)OO[N+](=O)[O-] + [H],384.0
C-H,CC#C[CH]C(=O)OO[N+](=O)[O-] + [H],351.8
N-O,CC#CCC(=O)O[O] + O=[N+][O-],118.2

CC(=O)CC(=O)OO[N+](=O)[O-]

bond,radicals formed,enthalpy of homolysis (kJ/mol)
C-C,[CH3] + O=[C]CC(=O)OO[N+](=O)[O-],362.4
C-C,C[C]=O + [CH2]C(=O)OO[N+](=O)[O-],325.5
O-O,CC(=O)CC([O])=O + [O][N+](=O)[O-],128.4
C-H,[CH2]C(=O)CC(=O)OO[N+](=O)[O-] + [H],402.5
C-H,CC(=O)[CH]C(=O)OO[N+](=O)[O-] + [H],389.4
N-O,CC(=O)CC(=O)O[O] + O=[N+][O-],117.1

CC(=O)CCC(=O)OO[N+](=O)[O-]

bond,radicals formed,enthalpy of homolysis (kJ/mol)
C-C,[CH3] + O=[C]CCC(=O)OO[N+](=O)[O-],362.7
C-C,C[C]=O + [CH2]CC(=O)OO[N+](=O)[O-],357.5
C-C,[CH2]C(C)=O + [CH2]C(=O)OO[N+](=O)[O-],345.4
O-O,CC(=O)CCC([O])=O + [O][N+](=O)[O-],130.5
C-H,[CH2]C(=O)CCC(=O)OO[N+](=O)[O-] + [H],404.1
C-H,CC(=O)[CH]CC(=O)OO[N+](=O)[O-] + [H],395.4
C-H,CC(=O)C[CH]C(=O)OO[N+](=O)[O-] + [H],401.1
N-O,CC(=O)CCC(=O)O[O] + O=[N+][O-],120.2

CC(=O)OCC(=O)OO[N+](=O)[O-]

bond,radicals formed,enthalpy of homolysis (kJ/mol)
C-C,[CH3] + O=[C]OCC(=O)OO[N+](=O)[O-],407.7
C-O,C[C]=O + [O]CC(=O)OO[N+](=O)[O-],426.8
C-O,CC([O])=O + [CH2]C(=O)OO[N+](=O)[O-],341.2
O-O,CC(=O)OCC([O])=O + [O][N+](=O)[O-],128.1
C-H,[CH2]C(=O)OCC(=O)OO[N+](=O)[O-] + [H],413.3
C-H,CC(=O)O[CH]C(=O)OO[N+](=O)[O-] + [H],386.5
N-O,CC(=O)OCC(=O)O[O] + O=[N+][O-],117.3